## Computed proton affinities of CC(C)(C)CCc1cccc(S)c1 (gas phase, 298.15 K, ±2 kJ/mol)

ion formed: atom | proton affinity (kJ/mol)
- CC(C)(C)CCc1cccc([SH2+])c1: S | 798.1